Relaxed molecules, calculated positions (Å). Atoms in no particular order

atom x y z
P1 2.921 0.572 1.467
H2 -2.768 -0.408 0.492
O3 2.706 2.047 1.024
H4 1.785 2.311 1.221
H5 1.282 -0.413 3.412
H6 -0.184 0.617 -2.042
O7 0.037 1.568 1.670
H8 -1.669 0.905 0.026
C9 -1.669 -0.781 -1.330
O10 0.401 -0.603 3.039
H11 0.503 -0.861 -1.365
P12 0.246 0.118 1.666
O13 -0.814 -0.749 0.949
C14 -1.800 -0.177 0.051
H15 -2.774 -0.701 -3.186
O16 3.087 0.282 2.891
H17 -3.785 -0.489 -1.757
H18 -0.253 -0.890 -2.956
H19 4.675 -0.498 0.980
C20 -2.813 -0.257 -2.192
H21 -1.769 -1.865 -1.227
C22 -0.319 -0.463 -1.956
O23 1.632 -0.205 0.904
H24 -2.742 0.825 -2.308
O25 4.086 0.116 0.532

SMILES: CC(C)CO[P@@](=O)(O)OP(=O)(O)O

atom x y z
C1 0.595 0.239 -0.169
H2 1.293 2.417 -3.495
H3 1.548 0.970 -4.618
C4 1.330 1.343 -3.628
O5 1.330 -1.937 -0.890
H6 0.757 2.071 -1.168
H7 -0.642 2.342 2.087
C8 0.831 0.995 -1.267
N9 0.164 0.731 1.071
C10 -2.774 -2.416 0.719
H11 -2.587 -3.483 0.814
O12 -0.292 -2.532 1.625
C13 0.585 -1.248 -0.233
C14 1.036 0.373 2.189
H15 0.650 2.801 0.968
O16 -1.689 -1.786 0.021
C17 1.119 0.509 -2.601
H18 1.279 -0.686 2.159
H19 -2.882 -1.978 1.707
C20 -0.502 -1.925 0.609
H21 -0.948 2.337 0.343
H22 -3.652 -2.231 0.113
C23 -0.207 2.129 1.112
H24 1.967 0.951 2.167
H25 1.178 -0.560 -2.755
H26 0.515 0.573 3.122

SMILES: C=C/C=C(\C(=O)C(=O)OC)N(C)C

atom x y z
B1 -1.853 -1.438 -0.416
H2 0.146 -1.993 1.797
C3 0.220 -1.090 1.217
H4 -3.279 -1.277 -1.768
O5 -2.172 -2.661 0.103
C6 0.865 0.868 0.396
C7 1.475 2.170 0.006
C8 2.128 2.116 -1.307
H9 2.216 2.453 0.750
H10 -2.939 -3.081 -0.284
O11 -2.528 -0.802 -1.411
C12 -0.619 -0.738 0.200
C13 1.186 -0.048 1.345
H14 2.006 0.015 2.039
O15 -0.219 0.477 -0.306
N16 2.650 2.077 -2.338
H17 0.714 2.951 -0.024

SMILES: N#CCc1ccc(B(O)O)o1

atom x y z
C1 1.400 -0.772 -1.302
N2 3.056 -0.306 0.383
H3 -1.795 1.588 0.439
H4 0.222 1.159 1.599
H5 3.080 0.510 -1.522
H6 -0.205 1.534 -1.397
C7 -0.706 0.597 -1.201
C8 2.337 0.261 -0.761
H9 -1.021 -1.408 2.706
H10 1.856 -1.727 -1.534
H11 -2.648 1.461 -1.888
H12 -1.724 -1.483 0.282
H13 0.690 0.229 3.125
H14 -2.602 -0.360 -1.816
H15 1.792 1.179 -0.524
H16 2.397 -0.494 1.129
C17 -2.190 0.578 -1.467
C18 -1.852 -0.559 0.854
H19 -0.474 -1.485 -1.837
C20 0.053 0.318 2.257
C21 -1.700 0.628 -0.054
H22 -2.875 -0.594 1.243
C23 0.082 -0.630 -1.468
C24 -0.900 -0.581 2.014
H25 3.729 0.359 0.740

SMILES: C=CC[C@@H]1C[C@@H]1/C=C\CN

atom x y z
H1 -1.184 0.535 -0.138
C2 1.432 -3.210 -2.018
H3 0.386 -1.070 0.404
C4 -0.344 1.146 -0.434
H5 -1.406 1.674 4.120
C6 1.060 -1.005 -2.925
H7 1.728 -4.240 -2.155
O8 0.327 0.764 -1.576
C9 -0.984 1.001 3.371
O10 -1.731 1.059 2.167
C11 1.045 -2.754 -0.767
C12 0.673 -0.559 -1.663
H13 0.060 1.266 3.199
C14 0.062 2.250 0.192
C15 -1.796 2.343 1.639
H16 0.944 2.780 -0.132
O17 -0.543 2.858 1.253
H18 -2.165 3.055 2.379
H19 -2.457 2.286 0.775
C20 1.441 -2.327 -3.096
C21 0.667 -1.425 -0.577
H22 1.740 -2.670 -4.076
H23 -1.047 -0.022 3.728
H24 1.053 -0.307 -3.749
H25 1.041 -3.428 0.078

SMILES: COCO/C=C/Oc1ccccc1

atom x y z
C1 0.081 -0.515 2.414
H2 0.912 -1.218 2.370
C3 0.998 0.777 -1.437
H4 -0.437 -0.657 3.361
C5 -0.888 -0.726 1.251
H6 0.563 -2.264 -2.715
N7 -0.119 -1.598 -0.893
H8 0.483 0.497 2.387
O9 2.192 2.237 -2.768
H10 -1.259 -1.749 1.265
C11 -0.169 -0.556 -0.057
N12 0.376 0.647 -0.294
O13 1.477 2.975 -0.854
C14 0.527 -1.415 -2.046
H15 1.652 -0.054 -3.318
N16 1.605 2.116 -1.700
C17 -2.062 0.247 1.338
H18 -2.594 0.107 2.278
H19 -1.702 1.274 1.293
H20 -2.765 0.092 0.520
C21 1.128 -0.213 -2.392

SMILES: CC(C)c1nccc([N+](=O)[O-])n1

atom x y z
H1 -0.124 -0.569 2.181
C2 -0.868 2.124 -0.358
H3 1.359 0.070 -0.514
C4 0.408 -1.787 -1.045
N5 0.780 -2.965 1.265
C6 0.401 -0.273 -0.908
H7 -1.527 2.715 0.275
Cl8 1.687 -2.316 -2.185
H9 0.724 0.931 1.744
H10 -0.911 0.989 2.434
C11 0.623 -2.463 0.235
H12 0.281 0.140 -1.910
H13 0.153 2.490 -0.242
C14 -0.247 0.432 1.772
H15 -1.184 2.260 -1.391
H16 -0.533 -2.136 -1.463
P17 -1.021 0.356 0.112

SMILES: CP(C)C[C@@H](Cl)C#N

atom x y z
C1 0.554 -0.653 0.305
H2 1.330 0.066 0.572
O3 1.632 1.408 -1.530
H4 1.061 -1.965 3.675
O5 -1.002 1.200 0.116
H6 1.866 -0.650 2.771
H7 -0.886 2.573 -1.809
C8 -1.536 -0.810 -1.039
H9 1.909 -2.339 2.152
C10 1.328 -1.591 2.690
O11 -0.853 -0.119 2.459
H12 0.981 -1.489 -0.249
C13 -0.745 1.840 -2.597
H14 -0.332 2.295 -3.493
S15 -0.207 -1.302 1.814
S16 0.477 0.651 -2.051
C17 -0.485 0.091 -0.529
H18 -1.080 0.980 1.067
H19 -1.672 1.318 -2.830
N20 -2.341 -1.507 -1.492

SMILES: C[S@@](=O)C[C@](O)(C#N)[S@@](C)=O